## Isomers, calculated (gas phase, 298.15 K)

### C14H20N2O2 (±0.012 eV)

isomer: enthalpy above the lowest of these (eV)
- O/N=C\c1ccc(O)c(CCC[C@@H]2CCNC2)c1: 0.083
- O/N=C/c1ccc(O)c(CCC[C@@H]2CCNC2)c1: 0.000

### C10H13N3O (±0.01 eV)

- Oc1cccc(/C=C\N2CCCN2)n1: 0.113
- Oc1cccc(/C=C/N2CCCN2)n1: 0.000

### C12H13BO3 (±0.011 eV)

- C=C/C=C(/Cc1ccccc1)C(=O)B(O)O: 0.149
- C=C/C=C(\Cc1ccccc1)C(=O)B(O)O: 0.000

### C6H5N3O4 (±0.02 eV)

- COC(=O)c1cnc([N+](=O)[O-])cn1: 0.512
- COC(=O)c1ncc([N+](=O)[O-])cn1: 0.490
- COC(=O)c1nccc([N+](=O)[O-])n1: 0.455
- COC(=O)c1ccnc([N+](=O)[O-])n1: 0.410
- CC(=O)Oc1cnc([N+](=O)[O-])nc1: 0.343
- COC(=O)c1cnc([N+](=O)[O-])nc1: 0.317
- CC(=O)Oc1ccnc([N+](=O)[O-])n1: 0.080
- CC(=O)Oc1ncc([N+](=O)[O-])cn1: 0.000

### C5H11BFNO3 (±0.02 eV)

- CO/C(CB(O)O)=N/CCF: 0.645
- CN(CB(O)O)C(=O)CCF: 0.000

### C9H10OS (±0.02 eV)

- CS[C@H]1[C@@H]2[C@@H](c3ccco3)[C@H]12: 1.916
- OCCC1=C[C@@H]1c1cccs1: 1.604
- CS[C@@H]1C=C(c2ccco2)C1: 0.967
- CCC(=C=O)Cc1cccs1: 0.000